Isomers, computed (gas phase, 298.15 K)

C12H18F2N5OPS (±0.3 kcal/mol)

isomer: enthalpy above the lowest of these (kcal/mol)
C#CCNc1nnc([P@@](CC(F)F)C[C@H](N)CS)nc1OC: 0.0
C#CCNc1nnc([P@@](CC(F)F)C[C@@H](N)CS)nc1OC: 1.3

C6H10O3S2 (±0.5 kcal/mol)

CC(=O)CSSCCC(=O)O: 0.0
CC(=O)[C@@H]1CCS[C@@](O)(S)O1: 22.7

C10H13F2NO2S2 (±0.3 kcal/mol)

C=C[C@@H]1C[C@@]2(C(F)(F)S)N[C@@H](C=O)S[C@@]2(O)C1: 0.0
C=C[C@@H]1C[C@@]2(C(F)(F)S)N[C@H](C=O)S[C@@]2(O)C1: 0.5
C=C[C@@H]1C[C@@]2(O)S[C@H](C=O)N[C@]2(C(F)(F)S)C1: 11.7
C=C[C@@H]1C[C@@]2(O)S[C@@H](C=O)N[C@]2(C(F)(F)S)C1: 15.0

C11H11ClS (±0.6 kcal/mol)

C=C(C)C(=S)Cc1ccc(Cl)cc1: 0.0
S=C(Cc1ccc(Cl)cc1)C1CC1: 7.2

C10H12N2 (±0.5 kcal/mol)

CCc1cc2cccc(N)c2[nH]1: 0.0
c1ccc2c(c1)N[C@@H]1CCN[C@H]21: 12.6
N/N=C/C=C/Cc1ccccc1: 44.7
CN(C)C#CCc1ccncc1: 65.7

C8H10F2 (±0.5 kcal/mol)

FC(F)C1=C[C@@H]2CC[C@H]1C2: 0.0
C=CC1=CCC[C@@H]1C(F)F: 1.6
C=C[C@@H]1C[C@@H]1/C=C/C(F)F: 29.5
C=C(C)CC=C=CC(F)F: 33.0
FC(F)CC=C=CC1CC1: 39.8

C7H8O2S (±0.5 kcal/mol)

O[C@@H](S)Oc1ccccc1: 0.0
CC#CC(=S)CCC(=O)O: 24.9

C6H9FN2O (±0.5 kcal/mol)

OCCc1cc(CF)n[nH]1: 0.0
OCCc1cc(CF)[nH]n1: 0.8
NCn1cc(F)c(CO)c1: 5.9
COCc1cc(CF)n[nH]1: 12.6
N#CCO[C@@H]1CNC[C@H]1F: 13.9